Conformers (calculated, gas phase, atoms numbered as in the SMILES, hydrogens last, ±0.004 eV)

CS[C@@]1(O)COC[C@@]2(CO[C@@]34CNCC[C@H]3CCS4)NCN[C@@H]21

conformer: shape | energy above the lowest (eV)
1: C1-S2-C3-O4 34°; S2-C3-O4-H27 -90°; C7-C8-C9-O10 65°; C8-C9-O10-C11 168°; C9-O10-C11-C12 63°; S2 on C3 equatorial; O4 on C3 axial; C9 on C8 axial; N20 on C8 equatorial; N22 on C23 equatorial; O10 on C11 axial; S19 on C11 equatorial; C17 on C16 equatorial | 0.000
2: C1-S2-C3-O4 -175°; S2-C3-O4-H27 -87°; C7-C8-C9-O10 69°; C8-C9-O10-C11 163°; C9-O10-C11-C12 52°; hydrogen bond O4-H···N22 2.19 Å | 0.080
3: C1-S2-C3-O4 -56°; S2-C3-O4-H27 -68°; C7-C8-C9-O10 169°; C8-C9-O10-C11 161°; C9-O10-C11-C12 50°; hydrogen bond N22-H···O10 2.25 Å | 0.246

CS[C@@]1(O)COC[C@@]2(CO[C@]34CNCC[C@@H]3CCS4)NCN[C@@H]21

1: C1-S2-C3-O4 36°; S2-C3-O4-H27 -108°; C7-C8-C9-O10 -162°; C8-C9-O10-C11 -159°; C9-O10-C11-C12 -56°; S2 on C3 equatorial; O4 on C3 axial; C9 on C8 axial; N20 on C8 equatorial; N22 on C23 equatorial; O10 on C11 axial; S19 on C11 equatorial; C17 on C16 equatorial; hydrogen bond O4-H···O10 1.96 Å | 0.000
2: C1-S2-C3-O4 52°; S2-C3-O4-H27 52°; C7-C8-C9-O10 74°; C8-C9-O10-C11 149°; C9-O10-C11-C12 -70°; S2 on C3 equatorial; O4 on C3 axial; C9 on C8 axial; N20 on C8 equatorial; N22 on C23 equatorial; O10 on C11 axial; S19 on C11 equatorial; C17 on C16 equatorial; hydrogen bond N20-H···N13 2.29 Å | 0.028
3: C1-S2-C3-O4 169°; S2-C3-O4-H27 -79°; C7-C8-C9-O10 76°; C8-C9-O10-C11 -167°; C9-O10-C11-C12 -64°; S2 on C3 equatorial; O4 on C3 axial; C9 on C8 axial; N20 on C8 equatorial; N22 on C23 equatorial; O10 on C11 axial; S19 on C11 equatorial; C17 on C16 equatorial | 0.074
4: C1-S2-C3-O4 168°; S2-C3-O4-H27 -79°; C7-C8-C9-O10 73°; C8-C9-O10-C11 157°; C9-O10-C11-C12 179°; S2 on C3 equatorial; O4 on C3 axial; C9 on C8 axial; N20 on C8 equatorial; N22 on C23 equatorial; O10 on C11 axial; S19 on C11 equatorial; C17 on C16 equatorial | 0.103
5: C1-S2-C3-O4 -52°; S2-C3-O4-H27 -73°; C7-C8-C9-O10 94°; C8-C9-O10-C11 -84°; C9-O10-C11-C12 -40°; S2 on C3 equatorial; O4 on C3 axial; C9 on C8 axial; N20 on C8 equatorial; N22 on C23 equatorial; O10 on C11 axial; S19 on C11 equatorial; C17 on C16 equatorial | 0.140

CC(=O)OC[C@@H](O)[C@H](O)c1ccc([N+](=O)[O-])cc1

1: C1-C2-O4-C5 175°; C2-O4-C5-C6 78°; O4-C5-C6-O7 -82°; C5-C6-O7-H25 27°; C5-C6-C8-O9 -176°; hydrogen bond O7-H···O3 1.85 Å; hydrogen bond O9-H···O7 2.08 Å | 0.000
2: C1-C2-O4-C5 -175°; C2-O4-C5-C6 -75°; O4-C5-C6-O7 90°; C5-C6-O7-H25 -38°; C5-C6-C8-O9 -172°; hydrogen bond O7-H···O3 1.85 Å; hydrogen bond O9-H···O7 2.04 Å | 0.047
3: C1-C2-O4-C5 177°; C2-O4-C5-C6 96°; O4-C5-C6-O7 175°; C5-C6-O7-H25 85°; C5-C6-C8-O9 -63°; hydrogen bond O7-H···O9 2.27 Å; hydrogen bond O9-H···O3 1.96 Å | 0.048
4: C1-C2-O4-C5 179°; C2-O4-C5-C6 -116°; O4-C5-C6-O7 -48°; C5-C6-O7-H25 39°; C5-C6-C8-O9 -166°; hydrogen bond O9-H···O7 2.04 Å | 0.083
5: C1-C2-O4-C5 176°; C2-O4-C5-C6 81°; O4-C5-C6-O7 -70°; C5-C6-O7-H25 5°; C5-C6-C8-O9 61°; hydrogen bond O7-H···O3 1.85 Å | 0.109

O=C(F)/C=C/[C@@H](O)CCl

1: O1-C2-C4-C5 0°; C4-C5-C6-O7 -2°; C5-C6-O7-H13 177°; C5-C6-C8-Cl9 177° | 0.000
2: O1-C2-C4-C5 -1°; C4-C5-C6-O7 3°; C5-C6-O7-H13 75°; C5-C6-C8-Cl9 -67° | 0.028
3: O1-C2-C4-C5 -179°; C4-C5-C6-O7 138°; C5-C6-O7-H13 172°; C5-C6-C8-Cl9 -177° | 0.051
4: O1-C2-C4-C5 180°; C4-C5-C6-O7 119°; C5-C6-O7-H13 74°; C5-C6-C8-Cl9 -65° | 0.077
5: O1-C2-C4-C5 -180°; C4-C5-C6-O7 -134°; C5-C6-O7-H13 72°; C5-C6-C8-Cl9 -68° | 0.094

O=C(F)/C=C\[C@@H](O)CCl

1: O1-C2-C4-C5 9°; C4-C5-C6-O7 158°; C5-C6-O7-H13 175°; C5-C6-C8-Cl9 -176° | 0.000
2: O1-C2-C4-C5 -13°; C4-C5-C6-O7 70°; C5-C6-O7-H13 -75°; C5-C6-C8-Cl9 60°; hydrogen bond O7-H···O1 2.03 Å | 0.030
3: O1-C2-C4-C5 -174°; C4-C5-C6-O7 158°; C5-C6-O7-H13 175°; C5-C6-C8-Cl9 -177° | 0.069
4: O1-C2-C4-C5 11°; C4-C5-C6-O7 150°; C5-C6-O7-H13 -70°; C5-C6-C8-Cl9 -54° | 0.112
5: O1-C2-C4-C5 -13°; C4-C5-C6-O7 74°; C5-C6-O7-H13 -78°; C5-C6-C8-Cl9 171°; hydrogen bond O7-H···O1 2.11 Å | 0.119

O=C[C@@H](CCCl)C(F)(F)F

1: O1-C2-C3-C4 1°; C2-C3-C4-C5 -71°; C3-C4-C5-Cl6 -62°; C2-C3-C7-F8 175° | 0.000
2: O1-C2-C3-C4 14°; C2-C3-C4-C5 -155°; C3-C4-C5-Cl6 61°; C2-C3-C7-F8 58° | 0.043
3: O1-C2-C3-C4 5°; C2-C3-C4-C5 -74°; C3-C4-C5-Cl6 -177°; C2-C3-C7-F8 176° | 0.076
4: O1-C2-C3-C4 91°; C2-C3-C4-C5 -71°; C3-C4-C5-Cl6 179°; C2-C3-C7-F8 -65° | 0.087
5: O1-C2-C3-C4 13°; C2-C3-C4-C5 67°; C3-C4-C5-Cl6 -176°; C2-C3-C7-F8 -55° | 0.088